Dissociation curves (calculated, isolated molecules, molecules kept rigid in the shapes that they have in contact, zero with the same shapes far apart, from a machine-learned potential, ±0.4 kJ/mol)

**CCNC(N)=S and methylamine, CN, H···N**

distance (Å): energy (kJ/mol)
1.51: -21
1.71: -42
1.91: -47
2.11: -44
2.31: -39
2.61: -30
2.91: -22
3.41: -13
3.91: -8
4.91: -3
5.91: -1
7.91: 0

**C#C[C@@H](C)Cl and OC=O, Cl···H**

1.93: -10
2.13: -24
2.33: -27
2.53: -26
2.73: -23
3.03: -17
3.33: -13
3.83: -8
4.33: -5
5.33: -2
6.33: -1
8.33: 0